Vibrations, computed (isolated molecules, harmonic):

CO/C(CC(N)=O)=N/CS, C5H10N2O2S

Frequencies (harmonic, cm-1): 39, 53, 88, 107, 125, 193, 236, 257, 303, 352, 392, 398, 417, 486, 528, 560, 631, 660, 714, 742, 811, 855, 904, 951, 1044, 1076, 1103, 1130, 1185, 1186, 1227, 1245, 1298, 1320, 1328, 1386, 1471, 1480, 1490, 1510, 1511, 1630, 1730, 1767, 2672, 3055, 3061, 3083, 3126, 3144, 3166, 3172, 3587, 3725
Zero-point energy: 99.7 kcal/mol
Entropy at 298.15 K (vibrations below 60 cm^-1 counted as 60): 443.7 J/(mol K)
Rotational constants (GHz): 1.193, 1.003, 0.630

CC(=O)ONC(=O)NC1CC1, C6H10N2O3

Frequencies (harmonic, cm-1): 36, 68, 78, 90, 105, 125, 159, 298, 338, 354, 378, 440, 460, 561, 599, 618, 655, 741, 786, 793, 849, 860, 900, 964, 983, 1020, 1057, 1062, 1069, 1092, 1115, 1141, 1208, 1215, 1244, 1255, 1350, 1402, 1407, 1462, 1470, 1482, 1486, 1511, 1516, 1805, 1827, 3069, 3145, 3149, 3150, 3158, 3184, 3240, 3254, 3518, 3639
Zero-point energy: 105.7 kcal/mol
Entropy at 298.15 K (vibrations below 60 cm^-1 counted as 60): 447.3 J/(mol K)
Rotational constants (GHz): 2.312, 0.665, 0.587

C[C@H]1CCC[C@H]1C, C7H14

Frequencies (harmonic, cm-1): 92, 158, 220, 238, 289, 324, 367, 493, 593, 656, 785, 786, 854, 888, 904, 962, 973, 1005, 1031, 1046, 1065, 1110, 1132, 1193, 1226, 1228, 1255, 1300, 1305, 1326, 1340, 1350, 1384, 1389, 1415, 1418, 1492, 1494, 1502, 1503, 1512, 1519, 1523, 3009, 3030, 3034, 3037, 3043, 3050, 3064, 3084, 3092, 3103, 3105, 3106, 3113, 3115
Zero-point energy: 123.8 kcal/mol
Entropy at 298.15 K (vibrations below 60 cm^-1 counted as 60): 352.9 J/(mol K)
Rotational constants (GHz): 3.450, 2.565, 1.879

N#C[C@]1(NN)CCN[C@H](NO)C1, C6H13N5O

Frequencies (harmonic, cm-1): 88, 103, 122, 140, 146, 205, 243, 256, 297, 323, 334, 352, 360, 417, 449, 516, 576, 588, 640, 673, 712, 803, 816, 832, 879, 920, 939, 953, 974, 1017, 1036, 1089, 1092, 1114, 1163, 1180, 1194, 1210, 1245, 1274, 1314, 1330, 1339, 1341, 1354, 1383, 1386, 1429, 1476, 1492, 1496, 1506, 1518, 1525, 1675, 2267, 2963, 3047, 3075, 3084, 3097, 3108, 3145, 3455, 3471, 3488, 3547, 3597, 3839
Zero-point energy: 134.4 kcal/mol
Entropy at 298.15 K (vibrations below 60 cm^-1 counted as 60): 442.5 J/(mol K)
Rotational constants (GHz): 1.487, 0.694, 0.640